# Bond dissociation enthalpy by substituent, calculated (gas phase, 298.15 K, machine-learned potential, ±3 kJ/mol)

| substituent | molecule | product | bond dissociation enthalpy (kJ/mol) |
| --- | --- | --- | --- |
| isopropyl | CC(C)c1cc2cccc(Br)c2[nH]1 | CC(C)c1cc2c[c]cc(Br)c2[nH]1 + [H] | 470 |
| trifluoromethyl | FC(F)(F)c1cc2cccc(Br)c2[nH]1 | FC(F)(F)c1cc2c[c]cc(Br)c2[nH]1 + [H] | 472 |
| cyclopropyl | Brc1cccc2cc(C3CC3)[nH]c12 | Brc1c[c]cc2cc(C3CC3)[nH]c12 + [H] | 472 |
| methylthio | CSc1cc2cccc(Br)c2[nH]1 | CSc1cc2c[c]cc(Br)c2[nH]1 + [H] | 472 |
| dimethylamino | CN(C)c1cc2cccc(Br)c2[nH]1 | CN(C)c1cc2c[c]cc(Br)c2[nH]1 + [H] | 472 |
| amino | Nc1cc2cccc(Br)c2[nH]1 | Nc1cc2c[c]cc(Br)c2[nH]1 + [H] | 473 |
| acetamido | CC(=O)Nc1cc2cccc(Br)c2[nH]1 | CC(=O)Nc1cc2c[c]cc(Br)c2[nH]1 + [H] | 473 |
| methoxy | COc1cc2cccc(Br)c2[nH]1 | COc1cc2c[c]cc(Br)c2[nH]1 + [H] | 473 |
| hydroxy | Oc1cc2cccc(Br)c2[nH]1 | Oc1cc2c[c]cc(Br)c2[nH]1 + [H] | 473 |
| aminomethyl | NCc1cc2cccc(Br)c2[nH]1 | NCc1cc2c[c]cc(Br)c2[nH]1 + [H] | 473 |
| tert-butyl | CC(C)(C)c1cc2cccc(Br)c2[nH]1 | CC(C)(C)c1cc2c[c]cc(Br)c2[nH]1 + [H] | 473 |
| ethyl | CCc1cc2cccc(Br)c2[nH]1 | CCc1cc2c[c]cc(Br)c2[nH]1 + [H] | 473 |
| acetoxy | CC(=O)Oc1cc2cccc(Br)c2[nH]1 | CC(=O)Oc1cc2c[c]cc(Br)c2[nH]1 + [H] | 473 |
| methyl | Cc1cc2cccc(Br)c2[nH]1 | Cc1cc2c[c]cc(Br)c2[nH]1 + [H] | 473 |
| benzyl | Brc1cccc2cc(Cc3ccccc3)[nH]c12 | Brc1c[c]cc2cc(Cc3ccccc3)[nH]c12 + [H] | 473 |
| phenyl | Brc1cccc2cc(-c3ccccc3)[nH]c12 | Brc1c[c]cc2cc(-c3ccccc3)[nH]c12 + [H] | 473 |
| H | Brc1cccc2cc[nH]c12 | Brc1c[c]cc2cc[nH]c12 + [H] | 473 |
| fluoro | Fc1cc2cccc(Br)c2[nH]1 | Fc1cc2c[c]cc(Br)c2[nH]1 + [H] | 473 |
| hydroxymethyl | OCc1cc2cccc(Br)c2[nH]1 | OCc1cc2c[c]cc(Br)c2[nH]1 + [H] | 473 |
| vinyl | C=Cc1cc2cccc(Br)c2[nH]1 | C=Cc1cc2c[c]cc(Br)c2[nH]1 + [H] | 473 |
| bromo | Brc1cc2cccc(Br)c2[nH]1 | Brc1cc2c[c]cc(Br)c2[nH]1 + [H] | 474 |
| chloro | Clc1cc2cccc(Br)c2[nH]1 | Clc1cc2c[c]cc(Br)c2[nH]1 + [H] | 474 |
| ethynyl | C#Cc1cc2cccc(Br)c2[nH]1 | C#Cc1cc2c[c]cc(Br)c2[nH]1 + [H] | 474 |
| carbamoyl | NC(=O)c1cc2cccc(Br)c2[nH]1 | NC(=O)c1cc2c[c]cc(Br)c2[nH]1 + [H] | 474 |
| methoxycarbonyl | COC(=O)c1cc2cccc(Br)c2[nH]1 | COC(=O)c1cc2c[c]cc(Br)c2[nH]1 + [H] | 474 |
| acetyl | CC(=O)c1cc2cccc(Br)c2[nH]1 | CC(=O)c1cc2c[c]cc(Br)c2[nH]1 + [H] | 474 |
| carboxy | O=C(O)c1cc2cccc(Br)c2[nH]1 | O=C(O)c1cc2c[c]cc(Br)c2[nH]1 + [H] | 474 |
| formyl | O=Cc1cc2cccc(Br)c2[nH]1 | O=Cc1cc2c[c]cc(Br)c2[nH]1 + [H] | 474 |
| methylsulfonyl | CS(=O)(=O)c1cc2cccc(Br)c2[nH]1 | CS(=O)(=O)c1cc2c[c]cc(Br)c2[nH]1 + [H] | 474 |
| cyano | N#Cc1cc2cccc(Br)c2[nH]1 | N#Cc1cc2c[c]cc(Br)c2[nH]1 + [H] | 475 |
| nitro | O=[N+]([O-])c1cc2cccc(Br)c2[nH]1 | O=[N+]([O-])c1cc2c[c]cc(Br)c2[nH]1 + [H] | 475 |